## Isomers of C18H27N3O2S (calculated, gas phase, 298.15 K, ±0.3 kcal/mol)

isomer,relative enthalpy (kcal/mol)
CC(=O)N1CC[C@@H]2[C@@H](/C=C\CN(C)[C@@H]3CS[C@H](C#N)O3)CCC[C@@H]21,3.6
CC(=O)N1CC[C@@H]2[C@H](/C=C/CN(C)[C@@H]3CS[C@H](C#N)O3)CCC[C@@H]21,0.7
CC(=O)N1CC[C@@H]2[C@H](/C=C/CN(C)[C@@H]3CS[C@H](C#N)O3)CCC[C@H]21,0.6
CC(=O)N1CC[C@@H]2[C@H](/C=C/CN(C)[C@@H]3CS[C@@H](C#N)O3)CCC[C@@H]21,0.0